Bond lengths and angles, computed (gas phase, atoms numbered as in the SMILES, hydrogens last)

C=C/C=C/C(=O)CC(=C)C:

{"bond": "C1=C2", "length_angstrom": 1.339}
{"bond": "C2-C3", "length_angstrom": 1.448}
{"bond": "C3=C4", "length_angstrom": 1.343}
{"bond": "C4-C5", "length_angstrom": 1.481}
{"bond": "C5=O6", "length_angstrom": 1.216}
{"bond": "C5-C7", "length_angstrom": 1.518}
{"bond": "C7-C8", "length_angstrom": 1.508}
{"bond": "C8=C9", "length_angstrom": 1.335}
{"bond": "C8-C10", "length_angstrom": 1.499}

{"angle": "C1-C2-C3", "value_degrees": 122.8}
{"angle": "C2-C3-C4", "value_degrees": 123.9}
{"angle": "C3-C4-C5", "value_degrees": 121.1}
{"angle": "C4-C5-O6", "value_degrees": 122.3}
{"angle": "C4-C5-C7", "value_degrees": 116.1}
{"angle": "O6-C5-C7", "value_degrees": 121.5}
{"angle": "C5-C7-C8", "value_degrees": 110.2}
{"angle": "C7-C8-C9", "value_degrees": 121.5}
{"angle": "C7-C8-C10", "value_degrees": 115.9}
{"angle": "C9-C8-C10", "value_degrees": 122.6}

C=C/C=C\C(=O)CC(=C)C:

{"bond": "C1=C2", "length_angstrom": 1.340}
{"bond": "C2-C3", "length_angstrom": 1.451}
{"bond": "C3=C4", "length_angstrom": 1.348}
{"bond": "C4-C5", "length_angstrom": 1.480}
{"bond": "C5=O6", "length_angstrom": 1.217}
{"bond": "C5-C7", "length_angstrom": 1.520}
{"bond": "C7-C8", "length_angstrom": 1.507}
{"bond": "C8=C9", "length_angstrom": 1.334}
{"bond": "C8-C10", "length_angstrom": 1.499}

{"angle": "C1-C2-C3", "value_degrees": 120.8}
{"angle": "C2-C3-C4", "value_degrees": 127.7}
{"angle": "C3-C4-C5", "value_degrees": 126.3}
{"angle": "C4-C5-O6", "value_degrees": 124.0}
{"angle": "C4-C5-C7", "value_degrees": 115.1}
{"angle": "O6-C5-C7", "value_degrees": 120.9}
{"angle": "C5-C7-C8", "value_degrees": 111.1}
{"angle": "C7-C8-C9", "value_degrees": 121.7}
{"angle": "C7-C8-C10", "value_degrees": 115.7}
{"angle": "C9-C8-C10", "value_degrees": 122.6}

C=C/C=C/C(=O)CC(=O)OC:

{"bond": "C1=C2", "length_angstrom": 1.339}
{"bond": "C2-C3", "length_angstrom": 1.450}
{"bond": "C3=C4", "length_angstrom": 1.345}
{"bond": "C4-C5", "length_angstrom": 1.472}
{"bond": "C5=O6", "length_angstrom": 1.215}
{"bond": "C5-C7", "length_angstrom": 1.525}
{"bond": "C7-C8", "length_angstrom": 1.509}
{"bond": "C8=O9", "length_angstrom": 1.205}
{"bond": "C8-O10", "length_angstrom": 1.338}
{"bond": "O10-C11", "length_angstrom": 1.433}

{"angle": "C1-C2-C3", "value_degrees": 122.6}
{"angle": "C2-C3-C4", "value_degrees": 123.2}
{"angle": "C3-C4-C5", "value_degrees": 124.5}
{"angle": "C4-C5-O6", "value_degrees": 120.7}
{"angle": "C4-C5-C7", "value_degrees": 119.0}
{"angle": "O6-C5-C7", "value_degrees": 120.3}
{"angle": "C5-C7-C8", "value_degrees": 112.7}
{"angle": "C7-C8-O9", "value_degrees": 125.3}
{"angle": "C7-C8-O10", "value_degrees": 110.8}
{"angle": "O9-C8-O10", "value_degrees": 123.9}
{"angle": "C8-O10-C11", "value_degrees": 114.6}

C=C/C=C\C(=O)CC(F)(F)F:

{"bond": "C1=C2", "length_angstrom": 1.341}
{"bond": "C2-C3", "length_angstrom": 1.450}
{"bond": "C3=C4", "length_angstrom": 1.349}
{"bond": "C4-C5", "length_angstrom": 1.474}
{"bond": "C5=O6", "length_angstrom": 1.215}
{"bond": "C5-C7", "length_angstrom": 1.526}
{"bond": "C7-C8", "length_angstrom": 1.507}
{"bond": "C8-F9", "length_angstrom": 1.340}
{"bond": "C8-F10", "length_angstrom": 1.334}
{"bond": "C8-F11", "length_angstrom": 1.337}

{"angle": "C1-C2-C3", "value_degrees": 120.6}
{"angle": "C2-C3-C4", "value_degrees": 127.9}
{"angle": "C3-C4-C5", "value_degrees": 125.8}
{"angle": "C4-C5-O6", "value_degrees": 124.6}
{"angle": "C4-C5-C7", "value_degrees": 116.3}
{"angle": "O6-C5-C7", "value_degrees": 119.1}
{"angle": "C5-C7-C8", "value_degrees": 113.1}
{"angle": "C7-C8-F9", "value_degrees": 112.2}
{"angle": "C7-C8-F10", "value_degrees": 111.8}
{"angle": "C7-C8-F11", "value_degrees": 110.8}
{"angle": "F9-C8-F10", "value_degrees": 107.2}
{"angle": "F9-C8-F11", "value_degrees": 107.0}
{"angle": "F10-C8-F11", "value_degrees": 107.5}

C=C/C=C\C(=O)CC=C:

{"bond": "C1=C2", "length_angstrom": 1.340}
{"bond": "C2-C3", "length_angstrom": 1.451}
{"bond": "C3=C4", "length_angstrom": 1.348}
{"bond": "C4-C5", "length_angstrom": 1.480}
{"bond": "C5=O6", "length_angstrom": 1.217}
{"bond": "C5-C7", "length_angstrom": 1.521}
{"bond": "C7-C8", "length_angstrom": 1.500}
{"bond": "C8=C9", "length_angstrom": 1.332}

{"angle": "C1-C2-C3", "value_degrees": 120.9}
{"angle": "C2-C3-C4", "value_degrees": 127.6}
{"angle": "C3-C4-C5", "value_degrees": 126.2}
{"angle": "C4-C5-O6", "value_degrees": 124.1}
{"angle": "C4-C5-C7", "value_degrees": 115.2}
{"angle": "O6-C5-C7", "value_degrees": 120.7}
{"angle": "C5-C7-C8", "value_degrees": 110.2}
{"angle": "C7-C8-C9", "value_degrees": 124.3}

C=C/C=C/C(=O)CN(C)C:

{"bond": "C1=C2", "length_angstrom": 1.339}
{"bond": "C2-C3", "length_angstrom": 1.448}
{"bond": "C3=C4", "length_angstrom": 1.343}
{"bond": "C4-C5", "length_angstrom": 1.480}
{"bond": "C5=O6", "length_angstrom": 1.216}
{"bond": "C5-C7", "length_angstrom": 1.519}
{"bond": "C7-N8", "length_angstrom": 1.450}
{"bond": "N8-C9", "length_angstrom": 1.454}
{"bond": "N8-C10", "length_angstrom": 1.452}

{"angle": "C1-C2-C3", "value_degrees": 122.9}
{"angle": "C2-C3-C4", "value_degrees": 123.8}
{"angle": "C3-C4-C5", "value_degrees": 120.8}
{"angle": "C4-C5-O6", "value_degrees": 122.7}
{"angle": "C4-C5-C7", "value_degrees": 116.7}
{"angle": "O6-C5-C7", "value_degrees": 120.5}
{"angle": "C5-C7-N8", "value_degrees": 112.6}
{"angle": "C7-N8-C9", "value_degrees": 110.4}
{"angle": "C7-N8-C10", "value_degrees": 110.6}
{"angle": "C9-N8-C10", "value_degrees": 110.3}